# Conformers, computed (gas phase, atoms numbered as in the SMILES, hydrogens last, machine-learned potential, ±0.1 kcal/mol)

## COC/C(O)=C/c1ccc(C)cc1

conformer,shape,ΔE (kcal/mol)
1,C1-O2-C3-C4 -71°; O2-C3-C4-O5 -42°; C3-C4-O5-H19 14°; C4-C6-C7-C8 178°; hydrogen bond O5-H···O2 2.14 Å,0.00
2,C1-O2-C3-C4 -171°; O2-C3-C4-O5 42°; C3-C4-O5-H19 -21°; C4-C6-C7-C8 3°; hydrogen bond O5-H···O2 2.05 Å,0.95
3,C1-O2-C3-C4 81°; O2-C3-C4-O5 -170°; C3-C4-O5-H19 -170°; C4-C6-C7-C8 41°,2.38
4,C1-O2-C3-C4 178°; O2-C3-C4-O5 178°; C3-C4-O5-H19 172°; C4-C6-C7-C8 138°,2.40
5,C1-O2-C3-C4 -174°; O2-C3-C4-O5 68°; C3-C4-O5-H19 -171°; C4-C6-C7-C8 42°,3.47

## COC/C(O)=C\c1ccc(C)cc1

conformer,shape,ΔE (kcal/mol)
1,C1-O2-C3-C4 -74°; O2-C3-C4-O5 -36°; C3-C4-O5-H19 13°; C4-C6-C7-C8 -143°; hydrogen bond O5-H···O2 2.05 Å,0.00
2,C1-O2-C3-C4 73°; O2-C3-C4-O5 38°; C3-C4-O5-H19 -14°; C4-C6-C7-C8 -41°; hydrogen bond O5-H···O2 2.07 Å,0.04
3,C1-O2-C3-C4 174°; O2-C3-C4-O5 -35°; C3-C4-O5-H19 19°; C4-C6-C7-C8 39°; hydrogen bond O5-H···O2 1.99 Å,0.65
4,C1-O2-C3-C4 -173°; O2-C3-C4-O5 35°; C3-C4-O5-H19 -19°; C4-C6-C7-C8 143°; hydrogen bond O5-H···O2 1.98 Å,0.67
5,C1-O2-C3-C4 -174°; O2-C3-C4-O5 46°; C3-C4-O5-H19 -24°; C4-C6-C7-C8 -130°; hydrogen bond O5-H···O2 2.10 Å,1.88

## O=C(O)C[C@@H]1N[C@H]1S

conformer,shape,ΔE (kcal/mol)
1,O1-C2-O3-H9 0°; O1-C2-C4-C5 -14°; C2-C4-C5-N6 -87°; N6-C7-S8-H15 -80°,0.00
2,O1-C2-O3-H9 0°; O1-C2-C4-C5 2°; C2-C4-C5-N6 157°; N6-C7-S8-H15 -79°,0.38
3,O1-C2-O3-H9 0°; O1-C2-C4-C5 -121°; C2-C4-C5-N6 153°; N6-C7-S8-H15 -80°,0.93
4,O1-C2-O3-H9 0°; O1-C2-C4-C5 144°; C2-C4-C5-N6 -78°; N6-C7-S8-H15 -80°,0.96
5,O1-C2-O3-H9 0°; O1-C2-C4-C5 -4°; C2-C4-C5-N6 154°; N6-C7-S8-H15 133°,1.13

15
O=C(O)C[C@@H]1N[C@H]1S conformer 1, 0.00 kcal/mol
O -1.8814 -1.5922 -0.7070
C -1.8285 -0.9509 0.3081
O -2.6527 -1.1658 1.3527
C -0.8817 0.1879 0.5766
C 0.2204 0.2293 -0.4368
N 1.3867 -0.6080 -0.1350
C 1.5218 0.8517 -0.1170
S 2.3387 1.7054 -1.4461
H -3.2324 -1.8938 1.0952
H -0.4745 0.0763 1.5804
H -1.4661 1.1106 0.5635
H -0.0942 0.2733 -1.4715
H 1.7776 -0.9686 -0.9984
H 1.6765 1.2727 0.8662
H 3.5898 1.4720 -1.0309

15
O=C(O)C[C@@H]1N[C@H]1S conformer 2, 0.38 kcal/mol
O -0.6148 -2.1516 0.5284
C -1.3582 -1.3874 -0.0275
O -2.4963 -1.7847 -0.6319
C -1.1645 0.0991 -0.1398
C 0.1203 0.5466 0.4896
N 0.6538 1.8238 -0.0006
C 1.3735 0.5768 -0.2896
S 2.8630 0.1643 0.5868
H -2.5481 -2.7409 -0.5096
H -2.0199 0.5894 0.3282
H -1.1900 0.3815 -1.1922
H 0.2293 0.3332 1.5451
H 1.1270 2.3043 0.7568
H 1.3492 0.2808 -1.3289
H 3.6754 0.9649 -0.1148

15
O=C(O)C[C@@H]1N[C@H]1S conformer 3, 0.93 kcal/mol
O -2.0089 -1.0793 -1.7331
C -1.7669 -0.2509 -0.8972
O -2.5298 -0.0832 0.2053
C -0.6093 0.7085 -0.9154
C 0.2688 0.5430 0.2979
N 1.6715 0.9315 0.1191
C 1.3330 -0.4834 0.3143
S 1.6465 -1.2826 1.8706
H -3.2374 -0.7374 0.1488
H -0.0316 0.5325 -1.8178
H -1.0016 1.7260 -0.9429
H -0.1927 0.7673 1.2512
H 2.0318 1.3037 0.9913
H 1.4736 -1.0994 -0.5628
H 2.9529 -1.4964 1.6706

15
O=C(O)C[C@@H]1N[C@H]1S conformer 4, 0.96 kcal/mol
O 2.0700 1.5843 -1.8381
C 0.9792 1.2308 -1.4810
O -0.0908 2.0552 -1.4846
C 0.6235 -0.1587 -1.0212
C -0.3969 -0.1795 0.0809
N 0.1148 0.1350 1.4205
C -0.3533 -1.2230 1.1264
S -1.9200 -1.7959 1.7427
H 0.2293 2.9070 -1.8071
H 1.5460 -0.6362 -0.7015
H 0.2444 -0.6999 -1.8913
H -1.3766 0.2048 -0.1710
H -0.5993 0.6226 1.9503
H 0.4306 -1.9662 1.0929
H -1.5009 -2.0802 2.9820

## COCC(=O)/N=C/c1ccc(C(F)(F)F)cc1

conformer,shape,ΔE (kcal/mol)
1,C1-O2-C3-C4 -76°; O2-C3-C4-O5 5°; C3-C4-N6-C7 140°; N6-C7-C8-C9 178°; C10-C11-C12-F13 112°,0.00
2,C1-O2-C3-C4 75°; O2-C3-C4-O5 -7°; C3-C4-N6-C7 -143°; N6-C7-C8-C9 179°; C10-C11-C12-F13 -36°,0.04
3,C1-O2-C3-C4 -73°; O2-C3-C4-O5 -3°; C3-C4-N6-C7 -143°; N6-C7-C8-C9 -180°; C10-C11-C12-F13 -2°,0.21
4,C1-O2-C3-C4 -90°; O2-C3-C4-O5 -165°; C3-C4-N6-C7 -122°; N6-C7-C8-C9 2°; C10-C11-C12-F13 57°,1.02
5,C1-O2-C3-C4 -92°; O2-C3-C4-O5 -156°; C3-C4-N6-C7 -117°; N6-C7-C8-C9 3°; C10-C11-C12-F13 176°,1.11

## CCC1CCN(C=O)CC1

conformer,shape,ΔE (kcal/mol)
1,C1-C2-C3-C4 -63°; C5-N6-C7-O8 2°,0.00
2,C1-C2-C3-C4 63°; C5-N6-C7-O8 2°,0.87
3,C1-C2-C3-C4 173°; C5-N6-C7-O8 -178°,1.80
4,C1-C2-C3-C4 -62°; C5-N6-C7-O8 172°,1.88
5,C1-C2-C3-C4 176°; C5-N6-C7-O8 2°,4.75

## O=C(Oc1ccc2c3c(ccc2c1)CCC3)C1CCCC1

conformer,shape,ΔE (kcal/mol)
1,O1-C2-O3-C4 3°; C2-O3-C4-C5 67°; O1-C2-C17-C18 19°,0.00
2,O1-C2-O3-C4 3°; C2-O3-C4-C5 -90°; O1-C2-C17-C18 10°,0.28
3,O1-C2-O3-C4 3°; C2-O3-C4-C5 139°; O1-C2-C17-C18 24°,0.41
4,O1-C2-O3-C4 -3°; C2-O3-C4-C5 -63°; O1-C2-C17-C18 -18°,0.42
5,O1-C2-O3-C4 0°; C2-O3-C4-C5 -60°; O1-C2-C17-C18 -124°,0.53